Weakest bonds (calculated, isolated molecules, 298.15 K, ±2 kJ/mol)

molecule	weakest bond	bond dissociation enthalpy (kJ/mol)
OOCC(F)(F)F	O-O	186
CC(=O)OCC(C)O[N+](=O)[O-]	N-O	180
NCC=CCO[N+](=O)[O-]	N-O	176
COc1ccc(CCO[N+](=O)[O-])cc1	N-O	175